## Bond lengths and angles of COC(=O)[C@H]1CCCC[C@@H](/C=N/O)CC1, calculated (gas phase, atoms numbered as in the SMILES, hydrogens last)

bond	length (Å)
C1-O2	1.431
O2-C3	1.347
C3=O4	1.205
C3-C5	1.511
C5-C6	1.528
C6-C7	1.529
C7-C8	1.536
C8-C9	1.532
C9-C10	1.532
C10-C11	1.497
C11=N12	1.272
N12-O13	1.406
C10-C14	1.531
C14-C15	1.529
C15-C5	1.548
C1-H16	1.087
C1-H17	1.084
C1-H18	1.087
C5-H19	1.092
C6-H20	1.092
C6-H21	1.092
C7-H22	1.091
C7-H23	1.093
C8-H24	1.090
C8-H25	1.091
C9-H26	1.094
C9-H27	1.093
C10-H28	1.091
C11-H29	1.090
O13-H30	0.959
C14-H31	1.093
C14-H32	1.094
C15-H33	1.088
C15-H34	1.091

angle	value (degrees)
C1-O2-C3	114.4
O2-C3-O4	123.0
O2-C3-C5	111.0
O4-C3-C5	125.9
C3-C5-C6	109.0
C3-C5-C15	107.7
C6-C5-C15	114.3
C5-C6-C7	117.7
C6-C7-C8	115.8
C7-C8-C9	115.2
C8-C9-C10	117.2
C9-C10-C11	108.4
C9-C10-C14	115.7
C11-C10-C14	108.3